Conformers (computed, gas phase, atoms numbered as in the SMILES, hydrogens last, machine-learned potential, ±0.1 kcal/mol)

**O=CC[C@H](C[C@@H]1CO1)C1CCC1**

conformer	shape	relative energy (kcal/mol)
1	O1-C2-C3-C4 -14°; C2-C3-C4-C5 -62°; C3-C4-C5-C6 -55°; C4-C5-C6-C7 146°; C3-C4-C9-C10 -171°	0.00
2	O1-C2-C3-C4 -6°; C2-C3-C4-C5 -72°; C3-C4-C5-C6 174°; C4-C5-C6-C7 158°; C3-C4-C9-C10 -161°	1.04
3	O1-C2-C3-C4 132°; C2-C3-C4-C5 -74°; C3-C4-C5-C6 63°; C4-C5-C6-C7 130°; C3-C4-C9-C10 -66°	1.31
4	O1-C2-C3-C4 -128°; C2-C3-C4-C5 -173°; C3-C4-C5-C6 62°; C4-C5-C6-C7 134°; C3-C4-C9-C10 -70°	1.53
5	O1-C2-C3-C4 11°; C2-C3-C4-C5 -151°; C3-C4-C5-C6 -61°; C4-C5-C6-C7 -99°; C3-C4-C9-C10 -68°	2.49

**CC(C)(C)C(C)(C)CC#N**

conformer	shape	relative energy (kcal/mol)
1	C1-C2-C5-C6 46°; C2-C5-C8-C9 174°	0.00
2	C1-C2-C5-C6 -74°; C2-C5-C8-C9 -81°	0.96

**CS(=O)(=O)c1cccc(/C=C\C#N)c1**

conformer	shape	relative energy (kcal/mol)
1	C1-S2-C5-C6 -107°; C8-C9-C10-C11 147°	0.00
2	C1-S2-C5-C6 -89°; C8-C9-C10-C11 10°	0.22

**C=C[C@H]1C[C@H](P(C)C)N(CCc2nnc[nH]2)C1**

conformer	shape	relative energy (kcal/mol)
1	C1-C2-C3-C4 -122°; C4-C5-P6-C7 173°; C5-N9-C10-C11 -164°; N9-C10-C11-C12 63°; C10-C11-C12-N13 133°; hydrogen bond N16-H···N9 2.21 Å	0.00
2	C1-C2-C3-C4 124°; C4-C5-P6-C7 165°; C5-N9-C10-C11 -156°; N9-C10-C11-C12 66°; C10-C11-C12-N13 129°; hydrogen bond N16-H···N9 2.28 Å	0.77
3	C1-C2-C3-C4 -124°; C4-C5-P6-C7 60°; C5-N9-C10-C11 -76°; N9-C10-C11-C12 -66°; C10-C11-C12-N13 -140°; hydrogen bond N16-H···N9 2.21 Å	2.13
4	C1-C2-C3-C4 124°; C4-C5-P6-C7 -178°; C5-N9-C10-C11 -167°; N9-C10-C11-C12 177°; C10-C11-C12-N13 5°	4.32
5	C1-C2-C3-C4 -122°; C4-C5-P6-C7 59°; C5-N9-C10-C11 -163°; N9-C10-C11-C12 -70°; C10-C11-C12-N13 -53°	4.42

**C[C@@]1(CCCO)C[C@](C#N)(Sc2c[nH]nc2NO)C1**

conformer	shape	relative energy (kcal/mol)
1	C1-C2-C3-C4 -61°; C2-C3-C4-C5 -168°; C3-C4-C5-O6 62°; C4-C5-O6-H29 68°; C7-C8-S11-C12 40°; hydrogen bond O18-H···N10 2.15 Å	0.00
2	C1-C2-C3-C4 62°; C2-C3-C4-C5 171°; C3-C4-C5-O6 -179°; C4-C5-O6-H29 -64°; C7-C8-S11-C12 40°; hydrogen bond O18-H···N10 2.14 Å	0.32
3	C1-C2-C3-C4 -172°; C2-C3-C4-C5 -173°; C3-C4-C5-O6 67°; C4-C5-O6-H29 -73°; C7-C8-S11-C12 -162°	0.40
4	C1-C2-C3-C4 -53°; C2-C3-C4-C5 -60°; C3-C4-C5-O6 -175°; C4-C5-O6-H29 -176°; C7-C8-S11-C12 -141°; hydrogen bond O18-H···N10 2.13 Å	0.83
5	C1-C2-C3-C4 62°; C2-C3-C4-C5 174°; C3-C4-C5-O6 177°; C4-C5-O6-H29 64°; C7-C8-S11-C12 -166°; hydrogen bond O18-H···N15 2.07 Å	1.60

**C[C@@]1(CCCO)C[C@@](C#N)(Sc2c[nH]nc2NO)C1**

conformer	shape	relative energy (kcal/mol)
1	C1-C2-C3-C4 60°; C2-C3-C4-C5 168°; C3-C4-C5-O6 -63°; C4-C5-O6-H29 -68°; C7-C8-S11-C12 -67°	0.00
2	C1-C2-C3-C4 -176°; C2-C3-C4-C5 -174°; C3-C4-C5-O6 -174°; C4-C5-O6-H29 -55°; C7-C8-S11-C12 -66°	1.30
3	C1-C2-C3-C4 61°; C2-C3-C4-C5 171°; C3-C4-C5-O6 178°; C4-C5-O6-H29 179°; C7-C8-S11-C12 -66°; hydrogen bond O18-H···N15 2.06 Å	1.68
4	C1-C2-C3-C4 -61°; C2-C3-C4-C5 100°; C3-C4-C5-O6 178°; C4-C5-O6-H29 63°; C7-C8-S11-C12 -66°	2.13
5	C1-C2-C3-C4 -52°; C2-C3-C4-C5 -60°; C3-C4-C5-O6 -179°; C4-C5-O6-H29 60°; C7-C8-S11-C12 -66°; hydrogen bond O18-H···N15 2.06 Å	2.46